# Car of single atoms of Al and O, Al12O13, calculated

Start (Å):
O -5.75 -0.03 -0.03
O -2.30 -0.03 0.03
Al -0.66 -0.00 0.13
O 1.12 -0.10 -0.02
Al 2.69 0.04 0.03
O 4.27 0.01 -0.04
Al 5.72 0.36 0.04
O 5.59 1.99 -0.07
Al 4.33 2.32 -0.02
O 2.71 2.34 0.04
Al 1.92 3.97 -0.02
O 0.66 4.52 0.09
Al -0.87 4.50 -0.08
O -2.45 4.20 -0.03
Al -3.27 2.63 -0.02
O -4.65 2.31 0.09
Al -5.67 1.62 0.04
O -1.81 -1.62 0.11
Al -4.93 -1.76 0.02
O -4.14 -3.11 -0.02
Al -2.61 -3.00 0.08
O 4.92 -1.74 -0.18
Al 1.81 -1.62 -0.05
O 2.51 -3.11 -0.06
Al 4.20 -3.13 -0.09

Relaxed: Al12O13
Energy released: 1045 kcal/mol, ±2%

# Spider of single atoms of F and Li, Li22F16

Start (Å):
Li 1.14 1.42 -0.01
Li -0.40 1.72 0.02
Li -1.64 0.81 0.01
Li -1.54 -0.83 0.03
Li -0.36 -1.82 -0.12
Li 1.24 -1.37 -0.04
F 3.27 1.32 0.97
F 4.64 2.07 1.58
F 5.75 2.41 0.06
F 6.86 2.78 -1.25
Li 1.24 3.20 0.80
Li 1.85 4.75 1.46
Li 2.37 5.77 0.22
Li 2.76 7.02 -1.25
F -1.40 3.27 0.90
F -1.99 4.62 1.49
F -2.38 5.75 0.08
F -2.88 6.88 -1.23
Li -3.31 1.27 0.79
Li -4.79 1.94 1.40
Li -5.78 2.32 0.19
Li -6.90 2.87 -1.27
F -3.33 -1.38 0.97
F -4.62 -1.92 1.54
F -5.68 -2.48 0.05
F -6.81 -2.90 -1.17
Li -1.33 -3.18 0.77
Li -1.85 -4.81 1.44
Li -2.32 -5.75 0.12
Li -2.78 -6.74 -1.32
F 1.43 -3.27 0.90
F 2.02 -4.73 1.56
F 2.43 -5.79 0.09
F 2.81 -6.80 -1.23
Li 3.20 -1.24 0.91
Li 4.70 -2.02 1.50
Li 5.77 -2.36 0.04
Li 6.91 -2.76 -1.29

Relaxed: Li21F16 and Li
Energy released: 2820 kcal/mol, ±2%

Relaxed positions (Å):
Li (2.02, 1.47, 0.01); Li (-0.10, 3.65, 0.93); Li (-2.35, 1.47, 0.06); Li (-0.86, -1.35, -0.78); Li (0.23, -3.53, -0.73); Li (2.62, -1.52, -0.72); F (3.07, 0.17, -0.21); F (5.67, -0.39, 1.82); F (6.53, -3.25, 1.65); F (4.17, -2.24, -0.14); Li (2.07, 4.74, 0.65); Li (0.67, 7.03, 0.73); Li (3.69, 7.18, 0.58); Li (1.94, 8.63, -1.33); F (-1.50, 2.69, 1.15); F (-3.96, 3.90, 3.04); F (0.42, 5.38, 1.02); F (1.56, 3.07, 0.42); Li (-3.09, 3.00, 1.87); Li (-5.57, 3.56, 2.77); Li (-5.74, 1.99, 0.24); Li (-7.97, 2.80, 0.45); F (-1.41, 0.27, -0.69); F (-6.76, 3.05, 1.66); F (-4.03, 1.97, 0.66); F (-7.19, 1.91, -0.73); Li (-1.76, -4.70, 0.02); Li (-0.80, -6.83, -0.78); Li (-3.19, -7.80, -0.68); Li (-1.55, -9.78, -1.92); F (0.93, -1.95, -0.95); F (-0.05, -5.27, -0.50); F (-2.48, -6.33, -0.19); F (-1.47, -3.01, -0.36); Li (4.53, -0.56, 0.56); Li (6.56, -1.70, 2.37); Li (5.41, -3.33, 0.39); Li (8.05, -4.38, -2.65)

Heated to 2200 K, 1.5 ps at each temperature: Li9F7, Li8F6 and Li5F3

# Star of single atoms of Si, Si21

Start (Å):
Si (-0.06, 8.59, -0.02); Si (-0.76, 6.08, 0.06); Si (-1.50, 3.86, -0.12); Si (-2.29, 1.37, -0.05); Si (-2.96, -0.96, 0.05); Si (-3.73, -3.06, -0.05); Si (-4.56, -5.54, -0.04); Si (-2.22, -4.82, 0.13); Si (-0.25, -3.39, 0.08); Si (1.79, -2.11, -0.06); Si (3.76, -0.56, 0.03); Si (5.86, 0.90, -0.10); Si (7.73, 2.37, -0.09); Si (3.62, 2.63, 0.12); Si (1.16, 2.62, -0.04); Si (-3.78, 2.60, 0.08); Si (-6.11, 2.61, -0.04); Si (-5.66, 0.84, 0.08); Si (2.16, -4.92, 0.02); Si (4.21, -6.31, 0.08); Si (3.79, -3.12, -0.05)

Relaxed: Si21
Energy released: 590 kcal/mol, ±2%